Reaction thermochemistry (computed, gas phase, 298.15 K, ±0.7 kcal/mol):

reaction: type | ΔH (kcal/mol) | Gibbs energy of reaction (kcal/mol)
C=C(O)CCc1ccc(Cl)cc1 ⇌ C=C=CCc1ccc(Cl)cc1 + water (O): reverse of the addition of water to the C=C bond | 27.1 | 15.3